Enthalpies of isomers of C3H6N2O2S2 (computed, isolated molecules, 298.15 K, machine-learned potential, ±1.7 kJ/mol)

isomer: enthalpy above the lowest of these (kJ/mol)
CSNC(=S)NC(=O)O: 0
COC(=O)NC(=S)NS: 50
CC(=O)ONC(=S)NS: 219
N[C@@]1([N+](=O)[O-])CSCS1: 335
O=[N+]([O-])[C@@]1(S)CNCS1: 363